## Isomers, computed (isolated molecules, 298.15 K)

### C6H5F (±1.4 kJ/mol)

| isomer | enthalpy above the lowest of these (kJ/mol) |
| --- | --- |
| C#CC1=C[C@H](F)C1 | 41 |
| CC#CCC#CF | 145 |
| C#C/C=C\C=C/F | 0 |
| C#CC[C@H]1C=C1F | 182 |
| C#CCC#CCF | 98 |

### C12H12O (±2 kJ/mol)

| isomer | enthalpy above the lowest of these (kJ/mol) |
| --- | --- |
| C#C[C@H]1C=CCC[C@@H]1c1ccco1 | 228 |
| Cc1ccc(Cc2ccccc2)o1 | 0 |
| CCc1cccc(-c2ccco2)c1 | 2 |
| C#C[C@H]1C[C@@H](c2ccccc2)CO1 | 176 |
| CC#CC[C@H](C=O)c1ccccc1 | 140 |

### C8H8F2O (±0.9 kJ/mol)

| isomer | enthalpy above the lowest of these (kJ/mol) |
| --- | --- |
| FC(F)/C=C/Cc1ccco1 | 0 |
| FC(F)/C=C\Cc1ccco1 | 9 |

### C5H6N4O4S (±3 kJ/mol)

| isomer | enthalpy above the lowest of these (kJ/mol) |
| --- | --- |
| NC(=O)N(O)COC(=O)c1nncs1 | 55 |
| O=C(O/C=N\O)n1cc(SCO)nn1 | 210 |
| COC(=O)ONc1nc(C(N)=O)ns1 | 0 |

### C11H13NO2 (±1 kJ/mol)

| isomer | enthalpy above the lowest of these (kJ/mol) |
| --- | --- |
| C=C[C@H](OC/C=C/O)c1ccncc1 | 9 |
| C=C[C@H](OC/C=C\O)c1ccncc1 | 0 |

### C10H10O2 (±0.9 kJ/mol)

| isomer | enthalpy above the lowest of these (kJ/mol) |
| --- | --- |
| Cc1cccc(/C=C/C(=O)O)c1 | 0 |
| Cc1cccc(/C=C\C(=O)O)c1 | 22 |